# Computed vibrations of C[Si](C)(C)[C@H]1CC[C@@H](Br)CC1, C9H19BrSi (gas phase, harmonic)

Harmonic vibrations (cm^-1): 23, 44, 111, 121, 146, 160, 166, 178, 185, 196, 204, 233, 289, 313, 325, 362, 415, 460, 517, 619, 674, 675, 696, 698, 721, 761, 788, 790, 839, 858, 860, 876, 907, 916, 936, 1015, 1048, 1076, 1083, 1100, 1172, 1176, 1206, 1231, 1287, 1287, 1293, 1296, 1314, 1314, 1360, 1370, 1383, 1388, 1396, 1459, 1460, 1462, 1471, 1472, 1473, 1478, 1485, 1488, 1499, 2963, 3008, 3013, 3026, 3026, 3026, 3030, 3031, 3076, 3077, 3088, 3089, 3106, 3107, 3108, 3110, 3111, 3112, 3116
Zero-point energy: 164.1 kcal/mol
Entropy at 298.15 K (vibrations below 60 cm^-1 counted as 60): 503.4 J/(mol K)
Rotational constants (GHz): 1.316, 0.328, 0.324